Geometry, calculated (isolated molecules, Å, at the energy minimum)

43
C14H20BrFN2O5
C -1.622 -3.506 1.602
H 1.321 -1.268 -1.187
O 0.092 -4.383 3.127
H -1.972 1.857 0.234
C -0.528 -4.543 1.868
O -0.328 -0.120 -0.648
H -0.898 2.435 -2.575
C 0.052 0.929 -1.449
H -1.458 4.475 0.299
H -1.875 -1.511 0.789
H 1.897 1.960 1.125
C 2.606 3.375 -3.426
H 1.341 -5.149 0.997
H -0.348 4.119 -0.991
C 1.942 2.586 -1.395
N 1.112 1.705 -0.786
O 2.700 3.337 -0.858
H -1.917 1.054 -2.172
H -0.524 -2.752 -0.765
C -0.005 -2.328 0.109
O 1.002 -3.212 0.538
C 0.490 -4.523 0.742
C 0.209 3.303 0.928
H -0.265 3.212 1.907
C -0.842 3.680 -0.119
Br -0.392 -1.142 2.710
C -1.743 2.534 -0.593
H 0.337 1.153 1.043
C -1.176 1.748 -1.775
H -2.696 2.950 -0.921
H 0.495 -3.510 3.157
C -1.083 -2.149 1.169
H -0.988 -5.531 1.899
H 1.321 -0.689 0.493
H -2.240 -3.870 0.775
H 0.035 -4.888 -0.188
H 0.940 4.107 1.000
C 0.698 -1.061 -0.320
H -2.263 -3.409 2.476
F 0.574 0.418 -2.607
C 0.919 1.977 0.651
O 1.819 2.549 -2.798
N 3.263 4.080 -4.067
SMILES: N#COC(=O)N1CCCCC[C@]1(F)OC[C@H]1OC[C@@H](O)C[C@H]1Br

43
C14H20BrFN2O5
C 3.891 1.977 0.002
H 4.503 0.770 1.688
O 2.437 0.926 1.582
C -4.655 -3.427 0.598
O 2.928 2.975 -0.292
C 0.926 -0.829 1.183
H 3.771 2.335 2.127
H -0.475 -0.071 -1.945
H 3.797 1.104 -1.971
H -3.183 0.898 1.101
H -0.419 -2.117 -0.831
H -2.065 -2.515 -1.257
C -1.354 -0.137 1.066
C -2.140 1.550 -0.682
C -3.096 -1.780 0.918
C -1.445 -0.567 -1.932
O -3.507 -2.950 0.213
C 2.279 -0.264 0.821
H -1.767 1.894 1.416
C 3.728 1.500 1.431
C 2.447 0.062 -0.660
H -1.144 1.922 -0.932
C -1.425 -1.713 -0.913
H 4.590 0.092 -0.761
F -1.364 -0.364 2.415
H -2.820 2.397 -0.771
C -2.530 0.485 -1.708
H 4.869 2.438 -0.130
N -5.668 -3.914 0.872
N -1.911 -1.344 0.428
H 0.843 -0.865 2.266
Br 2.375 -1.587 -1.704
C -2.165 1.107 0.776
H -2.715 0.988 -2.658
H 1.599 0.648 -1.001
H -1.570 -1.025 -2.914
H 2.119 2.731 0.171
H 3.045 -0.994 1.116
H 0.812 -1.833 0.775
H -3.476 0.011 -1.426
C 3.757 0.777 -0.934
O -0.061 0.054 0.645
O -3.760 -1.346 1.808
SMILES: N#COC(=O)N1CCCCC[C@]1(F)OC[C@@H]1OC[C@H](O)C[C@H]1Br

15
C6H5NO2S
H -0.668 -1.797 -0.995
O 0.105 -2.838 1.056
H 0.437 2.810 0.182
H 0.338 -3.459 1.757
C -0.412 -0.788 -0.704
C 0.208 1.777 -0.034
H -1.233 1.854 -3.323
O 0.974 -1.446 2.581
S -0.745 2.696 -2.407
C 0.487 0.775 0.869
C 0.466 -1.619 1.502
H 0.943 0.983 1.826
C -0.382 1.423 -1.254
N -0.688 0.171 -1.591
C 0.170 -0.543 0.534
SMILES: O=C(O)c1ccc(S)nc1

9
C4H2BrFS
Br 1.621 2.065 1.708
C -0.623 -0.061 -1.220
H -0.847 -1.951 -0.224
C -0.459 -0.946 -0.208
C 0.645 0.922 0.603
H 0.543 -0.876 1.776
S 0.099 1.478 -0.935
F -1.265 -0.270 -2.363
C 0.287 -0.363 0.863
SMILES: Fc1ccc(Br)s1